# Reaction energies, calculated (gas phase, 298.15 K, ±3 kJ/mol)

| reaction | type | ΔH (kJ/mol) |
| --- | --- | --- |
| CSc1ccc(CN)cc1N + ClCl (chlorine) ⇌ CSc1ccc(C(N)Cl)cc1N + Cl (hydrogen chloride) | chlorination of a saturated carbon | -142 |
| C=CCNC(=O)OCC=C + C=CC=C (1,3-butadiene) ⇌ C=CCNC(=O)OCC1CC=CCC1 | Diels-Alder reaction with 1,3-butadiene | -173 |
| CC(=O)ON1CCOC(S(C)(=O)=O)C1 + C (methane) ⇌ CC (ethane) + CS(=O)(=O)C1CN(OC=O)CCO1 | exchange of groups with methane | 43 |
| CC(=O)c1cccc(Cl)c1C(C)=O + ClCl (chlorine) ⇌ CC(=O)c1cccc(Cl)c1C(=O)CCl + Cl (hydrogen chloride) | chlorination of a saturated carbon | -109 |
| C=CNc1ccncn1 + Br (hydrogen bromide) ⇌ BrCCNc1ccncn1 | addition of hydrogen bromide to the C=C bond | -60 |